Enthalpies of isomers (calculated, gas phase, 298.15 K):

C13H13N3O (±3 kJ/mol):

isomer,relative enthalpy (kJ/mol)
C#Cc1ncnc2c1N[C@@H](C(C)=O)[C@@H](C=C)C2,296
Cc1ccccc1/N=N/c1ccccc1NO,335
NNc1ccccc1NC(=O)c1ccccc1,128
Nc1cccc(NC(=O)Nc2ccccc2)c1,1
Cc1ccnc(C(=O)Nc2ccccc2N)c1,0
O[C@@H](c1ccc2c(c1)CCC2)c1cncnn1,199

C5H11ClN2O (±0.8 kJ/mol):

isomer,relative enthalpy (kJ/mol)
CO/C(CCl)=N\CCN,16
CO/C(CCl)=N/CCN,0

C5H8O2S (±0.8 kJ/mol):

isomer,relative enthalpy (kJ/mol)
CC(=O)/C=C(\O)CS,0
CC(=O)/C=C(/O)CS,33

C6H9NO3S (±0.9 kJ/mol):

isomer,relative enthalpy (kJ/mol)
CS/C=C/C(=O)OCC(N)=O,0
CS/C=C\C(=O)OCC(N)=O,1